# Bond strengths, calculated (isolated molecules, 298.15 K, ±0.5 kcal/mol)

## CC(=O)NN1CCN(CO)CC1

bond: radicals formed; bond dissociation enthalpy (kcal/mol)
- N-N: CC([NH])=O + OCN1CC[N]CC1; 72.6
- C-N: acetyl radical, C[C]=O + [NH]N1CCN(CO)CC1; 76.2
- C-N: CC(=O)NN1CC[N]CC1 + [CH2]O; 83.2
- N-H: CC(=O)[N]N1CCN(CO)CC1 + hydrogen atom, [H]; 84.6
- C-C: methyl radical, [CH3] + O=[C]NN1CCN(CO)CC1; 87.7
- C-O: [CH2]N1CCN(NC(C)=O)CC1 + hydroxyl radical, [OH]; 90.8
- C-H: CC(=O)NN1C[CH]N(CO)CC1 + hydrogen atom, [H]; 94.0
- C-H: CC(=O)NN1[CH]CN(CO)CC1 + hydrogen atom, [H]; 95.0
- C-H: CC(=O)NN1CCN([CH]O)CC1 + hydrogen atom, [H]; 95.1
- C-H: [CH2]C(=O)NN1CCN(CO)CC1 + hydrogen atom, [H]; 98.3
- O-H: CC(=O)NN1CCN(C[O])CC1 + hydrogen atom, [H]; 105.1

## CNC1CC1S(N)(=O)=O

- N-S: CNC1CC1[S](=O)=O + amino radical, [NH2]; 77.9
- C-N: methyl radical, [CH3] + [NH]C1CC1S(N)(=O)=O; 80.5
- C-S: CNC1[CH]C1 + N[S](=O)=O; 85.4
- N-H: C[N]C1CC1S(N)(=O)=O + hydrogen atom, [H]; 92.9
- C-H: [CH2]NC1CC1S(N)(=O)=O + hydrogen atom, [H]; 93.6
- C-N: C[NH] + NS(=O)(=O)C1[CH]C1; 93.6
- C-H: CN[C]1CC1S(N)(=O)=O + hydrogen atom, [H]; 99.5
- N-H: CNC1CC1S([NH])(=O)=O + hydrogen atom, [H]; 105.7
- C-H: CNC1C[C]1S(N)(=O)=O + hydrogen atom, [H]; 108.1
- C-H: CNC1[CH]C1S(N)(=O)=O + hydrogen atom, [H]; 110.6

## NC(C(=O)O)C(=O)NCC1CC1

- C-C: N[CH]C(=O)O + O=[C]NCC1CC1; 72.8
- C-H: N[C](C(=O)O)C(=O)NCC1CC1 + hydrogen atom, [H]; 75.4
- C-C: N[CH]C(=O)NCC1CC1 + O=[C]O; 79.5
- C-N: amino radical, [NH2] + O=C(O)[CH]C(=O)NCC1CC1; 83.3
- C-H: NC(C(=O)O)C(=O)N[CH]C1CC1 + hydrogen atom, [H]; 92.5
- C-C: [CH2]NC(=O)C(N)C(=O)O + [CH]1CC1; 92.8
- C-N: [NH]C(=O)C(N)C(=O)O + [CH2]C1CC1; 97.4
- N-H: [NH]C(C(=O)O)C(=O)NCC1CC1 + hydrogen atom, [H]; 101.1
- C-N: NC([C]=O)C(=O)O + [NH]CC1CC1; 104.6
- C-H: NC(C(=O)O)C(=O)NC[C]1CC1 + hydrogen atom, [H]; 107.3
- C-H: NC(C(=O)O)C(=O)NCC1[CH]C1 + hydrogen atom, [H]; 109.3
- N-H: NC(C(=O)O)C(=O)[N]CC1CC1 + hydrogen atom, [H]; 111.4
- C-O: NC([C]=O)C(=O)NCC1CC1 + hydroxyl radical, [OH]; 114.7
- O-H: NC(C([O])=O)C(=O)NCC1CC1 + hydrogen atom, [H]; 115.0

## CN(C)CS(=O)(=O)NCO

- N-S: CN(C)C[S](=O)=O + [NH]CO; 70.4
- C-S: [CH2]N(C)C + O=[S](=O)NCO; 70.5
- C-N: methyl radical, [CH3] + C[N]CS(=O)(=O)NCO; 79.1
- C-N: C[N]C + [CH2]S(=O)(=O)NCO; 83.9
- C-H: CN(C)[CH]S(=O)(=O)NCO + hydrogen atom, [H]; 93.1
- C-N: CN(C)CS([NH])(=O)=O + [CH2]O; 94.9
- C-H: [CH2]N(C)CS(=O)(=O)NCO + hydrogen atom, [H]; 96.3
- C-H: CN(C)CS(=O)(=O)N[CH]O + hydrogen atom, [H]; 96.9
- C-O: [CH2]NS(=O)(=O)CN(C)C + hydroxyl radical, [OH]; 97.6
- N-H: CN(C)CS(=O)(=O)[N]CO + hydrogen atom, [H]; 107.9
- O-H: CN(C)CS(=O)(=O)NC[O] + hydrogen atom, [H]; 109.0